**Computed reaction enthalpies from bond strengths (gas phase, 298.15 K, bond dissociation enthalpies in kJ/mol, ±2 kJ/mol)**

O=[N+]([O-])c1nc[nH]n1 + S → O=[N+]([O-])c1n[nH]c(S)n1 + [H][H]
Broken: C-H in O=[N+]([O-])c1nc[nH]n1 500.0, S-H in S 380.5
Formed: C-S in O=[N+]([O-])c1n[nH]c(S)n1 393.4, H-H in [H][H] 435.4
ΔH = 880.5 - 828.8 = 51.7 kJ/mol